Conformers, computed (isolated molecules, atoms numbered as in the SMILES, hydrogens last, from a machine-learned potential, ±0.1 kcal/mol)

CC(=O)O[C@@H]1CO[C@@H](C)C1

conformer	shape	energy above the lowest (kcal/mol)
1	C1-C2-O4-C5 180°; C2-O4-C5-C6 -73°	0.00
2	C1-C2-O4-C5 -178°; C2-O4-C5-C6 -71°	0.01
3	C1-C2-O4-C5 180°; C2-O4-C5-C6 -166°	0.43
4	C1-C2-O4-C5 179°; C2-O4-C5-C6 -167°	0.45
5	C1-C2-O4-C5 179°; C2-O4-C5-C6 67°	2.92

CC(=O)O[C@@H]1CO[C@H](C)C1

conformer	shape	energy above the lowest (kcal/mol)
1	C1-C2-O4-C5 -179°; C2-O4-C5-C6 -77°	0.00
2	C1-C2-O4-C5 179°; C2-O4-C5-C6 -77°	0.01
3	C1-C2-O4-C5 -180°; C2-O4-C5-C6 -173°	0.19
4	C1-C2-O4-C5 -179°; C2-O4-C5-C6 -172°	0.20